**Acidities, calculated (gas phase, 298.15 K, ±0.6 kcal/mol)**

**N#CCNS(=O)(=O)c1cccc(Br)c1**

ion formed	atom	deprotonation enthalpy (kcal/mol)
N#CC[N-]S(=O)(=O)c1cccc(Br)c1	N	326.9
N#C[CH-]NS(=O)(=O)c1cccc(Br)c1	C	349.2

**C=CC(CF)OC(=O)COc1ccccc1**

ion formed	atom	deprotonation enthalpy (kcal/mol)
C=CC(CF)OC(=O)[CH-]Oc1ccccc1	C	355.8